## Conformers of O=C[C@@H](C[C@H]1CO1)C1CCC1, computed (gas phase, atoms numbered as in the SMILES, hydrogens last, ±0.1 kcal/mol)

| conformer | shape | energy above the lowest (kcal/mol) |
| --- | --- | --- |
| 1 | O1-C2-C3-C4 -8°; C2-C3-C4-C5 -69°; C3-C4-C5-C6 -140°; C2-C3-C8-C9 168° | 0.00 |
| 2 | O1-C2-C3-C4 -8°; C2-C3-C4-C5 -71°; C3-C4-C5-C6 -139°; C2-C3-C8-C9 -77° | 0.96 |
| 3 | O1-C2-C3-C4 -1°; C2-C3-C4-C5 -172°; C3-C4-C5-C6 -157°; C2-C3-C8-C9 54° | 1.19 |
| 4 | O1-C2-C3-C4 -15°; C2-C3-C4-C5 -67°; C3-C4-C5-C6 -137°; C2-C3-C8-C9 -60° | 1.28 |
| 5 | O1-C2-C3-C4 -121°; C2-C3-C4-C5 65°; C3-C4-C5-C6 99°; C2-C3-C8-C9 67° | 1.39 |